Bonds broken and formed, calculated (gas phase, 298.15 K, bond dissociation enthalpies in kcal/mol, from a machine-learned potential, ±0.6 kcal/mol)

CC(O)C(O)Oc1ccccc1 + hydrogen sulfide (S) → methanethiol (CS) + OCC(O)Oc1ccccc1; broken C-C in CC(O)C(O)Oc1ccccc1 89.5, S-H in hydrogen sulfide (S) 90.9; formed C-S in methanethiol (CS) 74.4, C-H in OCC(O)Oc1ccccc1 97.0; ΔH 180.4 - 171.4 = 9.0 kcal/mol